Distorted molecules: calculated forces (eV/Å, ±0.009) and positions (Å); atoms in the order of the SMILES, hydrogens last

# N#Cc1ccc(/C=C/N=[N+]=[N-])cc1

Energy above the relaxed shape: 9.609 eV

N1: force (10.561, 15.289, 4.965); at (2.792, 3.863, 1.977)
C2: force (-9.603, -16.670, -6.351); at (2.183, 3.048, 1.743)
C3: force (3.581, 12.015, 3.136); at (1.731, 1.791, 1.013)
C4: force (-10.815, 7.005, -9.709); at (0.719, 1.948, 0.297)
C5: force (-1.813, -7.969, -2.173); at (-0.117, 1.114, -0.306)
C6: force (6.021, 9.439, 5.912); at (0.216, -0.415, -0.088)
C7: force (-2.870, -11.568, -4.112); at (-0.501, -1.454, -0.264)
C8: force (-4.231, 2.382, -0.797); at (-1.539, -1.654, -1.144)
N9: force (-2.055, 1.775, -0.226); at (-2.108, -2.910, -1.592)
N10: force (-0.104, -0.401, -4.403); at (-3.369, -2.751, -2.152)
N11: force (4.083, 0.230, 5.711); at (-4.156, -2.797, -3.083)
C12: force (-3.717, 1.328, -3.993); at (1.316, -0.534, 1.041)
C13: force (5.228, -15.563, 6.033); at (1.811, 0.703, 1.536)
H14: force (3.097, -1.020, 2.363); at (0.088, 2.928, -0.225)
H15: force (2.403, 0.547, 2.072); at (-1.039, 1.241, -1.064)
H16: force (-1.277, 3.407, 0.606); at (0.038, -2.642, -0.191)
H17: force (2.112, -2.503, 0.613); at (-2.259, -0.680, -1.439)
H18: force (0.148, 0.970, 0.395); at (1.557, -1.576, 1.304)
H19: force (-0.748, 1.307, -0.042); at (2.615, 0.376, 2.250)

Bond to hydrogen, length, relaxed length, force on H away from its neighbour:
C4–H14 1.277 1.079 -3.279
C5–H15 1.200 1.081 -3.096
C7–H16 1.307 1.083 -3.591
C8–H17 1.247 1.083 -3.320
C12–H18 1.101 1.082 -0.791
C13–H19 1.124 1.079 -0.942

# C=CCCC[C@H](Br)B(O)O

Energy above the relaxed shape: 5.686 eV

C1: force (2.775, -6.493, -7.955); at (0.387, -3.286, -1.521)
C2: force (-9.349, 5.068, 8.634); at (-0.302, -2.632, -0.819)
C3: force (3.610, 2.664, -3.509); at (0.063, -1.853, 0.386)
C4: force (5.729, -0.155, 6.997); at (-0.422, -0.432, 0.006)
C5: force (-19.226, -1.297, -1.824); at (0.184, 0.577, 1.347)
C6: force (0.852, -2.994, 3.029); at (-0.239, 2.074, 1.112)
Br7: force (-2.188, 0.395, 0.058); at (-2.071, 2.218, 1.287)
B8: force (-0.160, 2.924, -4.848); at (0.343, 2.653, -0.112)
O9: force (-1.123, -2.447, 4.773); at (1.671, 2.631, -0.380)
O10: force (2.278, -1.298, 1.533); at (-0.436, 3.340, -1.124)
H11: force (6.119, 0.112, 0.550); at (1.343, -3.183, -1.468)
H12: force (-0.546, -0.337, -0.640); at (0.065, -3.893, -2.327)
H13: force (0.422, -0.088, -0.311); at (-1.406, -2.663, -0.883)
H14: force (-2.836, 0.110, -0.317); at (1.275, -1.849, 0.529)
H15: force (-1.397, -1.335, 2.445); at (-0.353, -2.097, 1.277)
H16: force (1.932, 1.318, -3.549); at (0.010, -0.086, -0.818)
H17: force (-5.385, 0.360, 0.070); at (-1.350, -0.141, 0.061)
H18: force (16.908, -0.872, 1.242); at (1.029, 0.556, 1.418)
H19: force (1.390, 1.523, -2.671); at (-0.352, 0.089, 2.361)
H20: force (0.267, 0.743, 0.291); at (0.161, 2.537, 1.995)
H21: force (1.105, 2.060, -4.214); at (1.908, 2.996, -1.152)
H22: force (-1.179, 0.039, 0.219); at (-1.348, 3.309, -0.899)

Bond to hydrogen, length, relaxed length, force on H away from its neighbour:
C1–H11 0.963 1.083 6.117
C1–H12 1.059 1.080 0.846
C2–H13 1.106 1.085 -0.401
C3–H14 1.220 1.092 -2.853
C3–H15 1.013 1.094 3.045
C4–H16 0.993 1.094 4.246
C4–H17 0.974 1.092 5.242
C5–H18 0.848 1.093 16.969
C5–H19 1.246 1.092 -3.367
C6–H20 1.074 1.088 0.659
O9–H21 0.886 0.960 4.815
O10–H22 0.940 0.962 1.195

# C#CCc1cc(-c2ccncc2)[nH]n1

Energy above the relaxed shape: 7.171 eV

C1: force (-1.537, -1.680, -7.033); at (1.745, -2.801, 3.296)
C2: force (1.025, 1.865, 5.886); at (1.528, -3.106, 2.104)
C3: force (2.440, -0.208, -5.741); at (1.020, -3.296, 0.834)
C4: force (-2.313, -2.008, 5.408); at (0.689, -2.084, -0.060)
C5: force (1.575, -8.544, -8.309); at (0.226, -0.837, 0.538)
C6: force (-2.793, 7.427, -9.803); at (-0.042, -0.164, -0.474)
C7: force (0.191, -6.867, 6.359); at (-0.485, 1.414, -0.838)
C8: force (0.146, 1.437, 1.318); at (-1.061, 1.927, 0.414)
C9: force (0.548, 0.128, -5.109); at (-1.390, 3.254, 0.449)
N10: force (-0.561, -4.096, 3.138); at (-1.316, 4.071, -0.813)
C11: force (1.873, 0.190, -0.389); at (-1.073, 3.272, -1.834)
C12: force (-5.071, 6.731, 8.915); at (-0.517, 1.920, -2.049)
N13: force (-0.770, -2.153, -3.500); at (0.033, -0.934, -1.605)
N14: force (0.656, 3.988, -1.366); at (0.349, -2.318, -1.276)
H15: force (1.157, 0.675, 3.550); at (2.053, -2.621, 4.215)
H16: force (-1.372, -0.704, 2.239); at (1.885, -3.582, 0.039)
H17: force (-0.508, -0.388, -0.136); at (0.262, -4.049, 0.792)
H18: force (1.750, 4.498, 13.652); at (0.327, -0.529, 1.340)
H19: force (0.626, 0.195, -2.974); at (-1.190, 1.442, 1.494)
H20: force (-0.810, 1.151, 2.364); at (-1.935, 3.742, 1.156)
H21: force (-0.034, 1.849, -3.749); at (-0.947, 3.904, -2.598)
H22: force (3.467, -3.494, -7.855); at (-0.135, 1.512, -2.776)
H23: force (0.315, 0.005, 3.135); at (-0.180, -0.777, -2.659)

Bond to hydrogen, length, relaxed length, force on H away from its neighbour:
C1–H15 0.986 1.061 3.794
C3–H16 1.209 1.090 -2.287
C3–H17 1.069 1.092 0.639
C5–H18 0.865 1.074 14.463
C8–H19 1.191 1.080 -2.844
C9–H20 1.017 1.082 2.629
C11–H21 0.999 1.082 4.031
C12–H22 0.917 1.082 9.226
N13–H23 1.087 1.004 -3.102